**Conformers (calculated, gas phase, atoms numbered as in the SMILES, hydrogens last, ±0.1 kcal/mol)**

Cc1nc(NO)n(C#CP(C)C)n1:

| conformer | shape | energy above the lowest (kcal/mol) |
| --- | --- | --- |
| 1 | N3-C4-N5-O6 -129°; C4-N5-O6-H18 -111° | 0.00 |
| 2 | N3-C4-N5-O6 -127°; C4-N5-O6-H18 -111° | 0.78 |
| 3 | N3-C4-N5-O6 16°; C4-N5-O6-H18 -5°; hydrogen bond O6-H···N3 2.05 Å | 1.70 |

Cc1nc(NS(=O)(=O)c2cc(O)c[nH]2)cn1[C@H](C)c1ccccc1:

| conformer | shape | energy above the lowest (kcal/mol) |
| --- | --- | --- |
| 1 | N3-C4-N5-S6 -73°; C4-N5-S6-O7 -162°; N5-S6-C9-C10 135°; C10-C11-O12-H30 179°; C15-N16-C17-C18 32°; hydrogen bond N14-H···N3 1.95 Å | 0.00 |
| 2 | N3-C4-N5-S6 -112°; C4-N5-S6-O7 -69°; N5-S6-C9-C10 -148°; C10-C11-O12-H30 -169°; C15-N16-C17-C18 29°; hydrogen bond N14-H···N3 2.28 Å | 0.17 |
| 3 | N3-C4-N5-S6 69°; C4-N5-S6-O7 163°; N5-S6-C9-C10 -133°; C10-C11-O12-H30 -179°; C15-N16-C17-C18 23°; hydrogen bond N14-H···N3 1.95 Å | 0.90 |
| 4 | N3-C4-N5-S6 -67°; C4-N5-S6-O7 -33°; N5-S6-C9-C10 133°; C10-C11-O12-H30 2°; C15-N16-C17-C18 -113°; hydrogen bond N14-H···N3 1.96 Å | 1.87 |
| 5 | N3-C4-N5-S6 -124°; C4-N5-S6-O7 -58°; N5-S6-C9-C10 -79°; C10-C11-O12-H30 180°; C15-N16-C17-C18 -102° | 2.74 |

Cc1nc(N[Si](C)(C)C)no1:

| conformer | shape | energy above the lowest (kcal/mol) |
| --- | --- | --- |
| 1 | N3-C4-N5-Si6 -180°; C4-N5-Si6-C7 -61° | 0.00 |
| 2 | N3-C4-N5-Si6 0°; C4-N5-Si6-C7 180° | 0.08 |

Cc1nc(O)[nH]c1S(=O)(=O)Nc1ccc[nH]1:

| conformer | shape | energy above the lowest (kcal/mol) |
| --- | --- | --- |
| 1 | N3-C4-O5-H20 1°; N6-C7-S8-O9 21°; C7-S8-N11-C12 -58°; S8-N11-C12-C13 109° | 0.00 |
| 2 | N3-C4-O5-H20 0°; N6-C7-S8-O9 22°; C7-S8-N11-C12 55°; S8-N11-C12-C13 -98° | 0.72 |
| 3 | N3-C4-O5-H20 1°; N6-C7-S8-O9 26°; C7-S8-N11-C12 -70°; S8-N11-C12-C13 122° | 1.56 |
| 4 | N3-C4-O5-H20 0°; N6-C7-S8-O9 -140°; C7-S8-N11-C12 -70°; S8-N11-C12-C13 119° | 2.31 |
| 5 | N3-C4-O5-H20 2°; N6-C7-S8-O9 24°; C7-S8-N11-C12 -70°; S8-N11-C12-C13 -69° | 2.86 |